Reaction thermochemistry (calculated, isolated molecules, 298.15 K, from a machine-learned potential, ±3 kJ/mol):

reaction: ΔH (kJ/mol)
COC(=O)CC(N)CN + chlorine (ClCl) → COC(=O)C(Cl)C(N)CN + hydrogen chloride (Cl): -107
COC(=O)CC(N)CN + methane (C) → ethylamine (CCN) + COC(=O)CCN: 27
COC(=O)CC(N)CN + methane (C) → CC(N)CN + methyl acetate (COC(C)=O): 13
COC(=O)CC(N)CN + chlorine (ClCl) → COC(=O)CC(N)(Cl)CN + hydrogen chloride (Cl): -149